# Conformers of CC[C@@](O)(C#N)c1ccc(F)cc1 (calculated, gas phase, atoms numbered as in the SMILES, hydrogens last, ±0.004 eV)

| conformer | shape | energy above the lowest (eV) |
| --- | --- | --- |
| 1 | C1-C2-C3-O4 -178°; C2-C3-O4-H19 -176°; C2-C3-C7-C8 73° | 0.000 |
| 2 | C1-C2-C3-O4 -59°; C2-C3-O4-H19 -176°; C2-C3-C7-C8 79° | 0.011 |
| 3 | C1-C2-C3-O4 62°; C2-C3-O4-H19 177°; C2-C3-C7-C8 95° | 0.038 |
| 4 | C1-C2-C3-O4 -180°; C2-C3-O4-H19 53°; C2-C3-C7-C8 79° | 0.049 |
| 5 | C1-C2-C3-O4 -60°; C2-C3-O4-H19 58°; C2-C3-C7-C8 95° | 0.056 |